Relaxed molecules, computed positions (Å). Atoms in no particular order

atom x y z
H1 2.910 -1.948 -0.661
F2 2.328 -1.907 -2.582
C3 1.535 0.079 0.417
H4 0.379 0.743 2.030
C5 1.697 -0.197 -1.048
H6 -1.470 0.926 -1.926
H7 2.558 0.366 -1.427
C8 0.424 0.576 0.961
H9 2.382 -0.146 1.055
H10 -2.894 0.369 0.069
C11 2.035 -1.666 -1.246
H12 -1.033 1.983 0.339
C13 -0.628 0.680 -1.289
C14 -2.591 0.715 3.235
C15 -0.805 0.923 0.178
H16 -1.834 -0.933 0.587
H17 1.191 -2.299 -0.971
C18 -2.030 0.135 0.693
H19 -2.816 0.948 4.245
C20 0.481 0.184 -1.837
H21 0.530 0.028 -2.907
C22 -2.350 0.440 2.086

Bonds of each atom but hydrogen, with their lengths:
F2: C11 1.389
C3: C5 1.500, C8 1.333, H9 1.084
C5: C3 1.500, H7 1.096, C11 1.520, C20 1.499
C8: C3 1.333, H4 1.083, C15 1.498
C11: H1 1.090, F2 1.389, C5 1.520, H17 1.090
C13: H6 1.084, C15 1.497, C20 1.333
C14: H19 1.061, C22 1.206
C15: C8 1.498, H12 1.096, C13 1.497, C18 1.545
C18: H10 1.091, C15 1.545, H16 1.091, C22 1.461
C20: C5 1.499, C13 1.333, H21 1.082
C22: C14 1.206, C18 1.461

Double bonds: C3=C8, C13=C20
Triple bond: C14#C22

C5 [C@@H]: H7, C11, C20 clockwise seen from C3

SMILES: C#CC[C@H]1C=C[C@@H](CF)C=C1

Atoms in the order of the SMILES: C14, C22, C18, C15, C8, C3, C5, C11, F2, C20, C13


atom x y z
C1 -0.498 -1.590 1.504
N2 0.553 1.624 -1.758
O3 -0.045 0.981 -2.599
H4 -0.013 -0.596 -0.967
H5 -0.702 -1.965 2.495
F6 -0.542 -2.538 0.570
H7 -0.201 0.408 1.999
C8 -0.227 -0.320 1.203
C9 0.033 0.117 -0.150
O10 1.335 2.524 -1.947
N11 0.306 1.353 -0.351

Bonds of each atom but hydrogen, with their lengths:
C1: H5 1.079, F6 1.332, C8 1.333
N2: O3 1.216, O10 1.207, N11 1.454
O3: N2 1.216
F6: C1 1.332
C8: C1 1.333, H7 1.079, C9 1.445
C9: H4 1.085, C8 1.445, N11 1.282
O10: N2 1.207
N11: N2 1.454, C9 1.282

Double bonds: C1=C8, N2=O10, C9=N11

N11=C9 E: N2 and C8 on opposite sides
C8=C1 Z: C9 and F6 on the same side

SMILES: O=[N+]([O-])/N=C/C=C\F

Atoms in the order of the SMILES: O10, N2, O3, N11, C9, C8, C1, F6